## Computed conformers of C[S@](=O)[C@H]1CC(=O)OC1=O (isolated molecules, atoms numbered as in the SMILES, hydrogens last, from a machine-learned potential, ±0.004 eV)

conformer: shape | relative energy (eV)
1: C1-S2-C4-C5 168° | 0.000
2: C1-S2-C4-C5 75° | 0.032
3: C1-S2-C4-C5 -72° | 0.134